Calculated conformers (gas phase, atoms numbered as in the SMILES, hydrogens last, ±0.004 eV)

**N#CCSCc1cccs1**

conformer: shape | ΔE (eV)
1: C2-C3-S4-C5 57°; C3-S4-C5-C6 54°; S4-C5-C6-C7 -109° | 0.000
2: C2-C3-S4-C5 -60°; C3-S4-C5-C6 -58°; S4-C5-C6-C7 -65° | 0.053
3: C2-C3-S4-C5 -82°; C3-S4-C5-C6 55°; S4-C5-C6-C7 -110° | 0.110
4: C2-C3-S4-C5 -60°; C3-S4-C5-C6 -179°; S4-C5-C6-C7 -106° | 0.117
5: C2-C3-S4-C5 180°; C3-S4-C5-C6 57°; S4-C5-C6-C7 -121° | 0.123

17
N#CCSCc1cccs1 conformer 1, 0.000 eV
N 2.45 -1.50 1.60
C 2.37 -0.59 0.88
C 2.20 0.52 -0.04
S 1.82 -0.05 -1.72
C 0.33 -1.03 -1.34
C -0.72 -0.26 -0.61
C -1.08 -0.42 0.70
C -2.09 0.50 1.10
C -2.47 1.34 0.09
S -1.60 1.02 -1.35
H 1.41 1.17 0.32
H 3.12 1.09 -0.11
H -0.01 -1.37 -2.31
H 0.62 -1.90 -0.75
H -0.64 -1.16 1.34
H -2.52 0.54 2.09
H -3.20 2.12 0.11

17
N#CCSCc1cccs1 conformer 2, 0.053 eV
N 2.13 2.77 -1.03
C 1.93 2.11 -0.10
C 1.66 1.23 1.03
S 2.22 -0.46 0.72
C 1.21 -0.82 -0.75
C -0.26 -0.69 -0.50
C -1.06 -1.44 0.32
C -2.41 -1.00 0.33
C -2.61 0.07 -0.49
S -1.17 0.56 -1.27
H 0.59 1.24 1.25
H 2.19 1.58 1.91
H 1.53 -0.18 -1.56
H 1.47 -1.85 -1.00
H -0.68 -2.26 0.91
H -3.19 -1.46 0.91
H -3.53 0.60 -0.68

17
N#CCSCc1cccs1 conformer 3, 0.110 eV
N 1.42 -0.67 2.19
C 0.31 -0.37 2.12
C -1.10 0.01 2.07
S -2.11 -1.03 0.98
C -1.75 -0.25 -0.62
C -0.30 -0.18 -0.94
C 0.47 0.95 -0.98
C 1.84 0.68 -1.26
C 2.08 -0.65 -1.42
S 0.65 -1.58 -1.25
H -1.20 1.05 1.77
H -1.53 -0.10 3.07
H -2.30 -0.86 -1.34
H -2.17 0.75 -0.63
H 0.07 1.94 -0.81
H 2.61 1.44 -1.32
H 3.01 -1.14 -1.63

17
N#CCSCc1cccs1 conformer 4, 0.117 eV
N -2.89 -1.29 -2.62
C -2.76 -0.24 -2.15
C -2.57 1.06 -1.50
S -0.85 1.32 -0.99
C -0.68 -0.11 0.13
C 0.69 -0.12 0.71
C 1.71 -0.97 0.40
C 2.90 -0.70 1.13
C 2.75 0.35 1.99
S 1.18 1.02 1.90
H -2.82 1.86 -2.19
H -3.24 1.13 -0.64
H -1.45 -0.03 0.90
H -0.85 -1.02 -0.44
H 1.61 -1.76 -0.33
H 3.81 -1.27 1.03
H 3.48 0.77 2.66

**N#Cc1ccc(CSCBr)cc1**

1: C5-C6-C7-S8 -108°; C6-C7-S8-C9 58°; C7-S8-C9-Br10 66° | 0.000
2: C5-C6-C7-S8 -88°; C6-C7-S8-C9 -180°; C7-S8-C9-Br10 68° | 0.086
3: C5-C6-C7-S8 -66°; C6-C7-S8-C9 -63°; C7-S8-C9-Br10 87° | 0.108
4: C5-C6-C7-S8 66°; C6-C7-S8-C9 60°; C7-S8-C9-Br10 179° | 0.180
5: C5-C6-C7-S8 90°; C6-C7-S8-C9 -179°; C7-S8-C9-Br10 -180° | 0.227

**N#Cc1ccc(CSCC(=O)O)cc1**

1: C5-C6-C7-S8 70°; C6-C7-S8-C9 62°; C7-S8-C9-C10 70°; S8-C9-C10-O11 -84°; C9-C10-O12-H21 -177° | 0.000
2: C5-C6-C7-S8 -104°; C6-C7-S8-C9 61°; C7-S8-C9-C10 63°; S8-C9-C10-O11 -146°; C9-C10-O12-H21 -7° | 0.113
3: C5-C6-C7-S8 -69°; C6-C7-S8-C9 -60°; C7-S8-C9-C10 82°; S8-C9-C10-O11 25°; C9-C10-O12-H21 -177° | 0.124

**N#Cc1ccc(CSCC=O)cc1**

1: C5-C6-C7-S8 -107°; C6-C7-S8-C9 64°; C7-S8-C9-C10 69°; S8-C9-C10-O11 -101° | 0.000
2: C5-C6-C7-S8 112°; C6-C7-S8-C9 -50°; C7-S8-C9-C10 -62°; S8-C9-C10-O11 7° | 0.089
3: C5-C6-C7-S8 -62°; C6-C7-S8-C9 -59°; C7-S8-C9-C10 79°; S8-C9-C10-O11 -137° | 0.094
4: C5-C6-C7-S8 -88°; C6-C7-S8-C9 -177°; C7-S8-C9-C10 70°; S8-C9-C10-O11 -103° | 0.095
5: C5-C6-C7-S8 88°; C6-C7-S8-C9 -180°; C7-S8-C9-C10 66°; S8-C9-C10-O11 -5° | 0.172

**N#Cc1ccc(CSCCC(=O)O)cc1**

1: C5-C6-C7-S8 -109°; C6-C7-S8-C9 59°; C7-S8-C9-C10 100°; S8-C9-C10-C11 -73°; C9-C10-C11-O12 -20° | 0.000
2: C5-C6-C7-S8 53°; C6-C7-S8-C9 56°; C7-S8-C9-C10 55°; S8-C9-C10-C11 48°; C9-C10-C11-O12 -116° | 0.043
3: C5-C6-C7-S8 -150°; C6-C7-S8-C9 83°; C7-S8-C9-C10 -69°; S8-C9-C10-C11 87°; C9-C10-C11-O12 21° | 0.049
4: C5-C6-C7-S8 105°; C6-C7-S8-C9 -58°; C7-S8-C9-C10 94°; S8-C9-C10-C11 -170°; C9-C10-C11-O12 12° | 0.056
5: C5-C6-C7-S8 -64°; C6-C7-S8-C9 -56°; C7-S8-C9-C10 -68°; S8-C9-C10-C11 -178°; C9-C10-C11-O12 7° | 0.058

**N#Cc1ccc(CSCCN)cc1**

1: C5-C6-C7-S8 108°; C6-C7-S8-C9 -56°; C7-S8-C9-C10 -91°; S8-C9-C10-N11 59°; C9-C10-N11-H22 169° | 0.000
2: C5-C6-C7-S8 115°; C6-C7-S8-C9 -58°; C7-S8-C9-C10 -69°; S8-C9-C10-N11 -59°; C9-C10-N11-H22 51° | 0.002
3: C5-C6-C7-S8 -122°; C6-C7-S8-C9 57°; C7-S8-C9-C10 79°; S8-C9-C10-N11 -73°; C9-C10-N11-H22 -72° | 0.023
4: C5-C6-C7-S8 -113°; C6-C7-S8-C9 61°; C7-S8-C9-C10 -91°; S8-C9-C10-N11 -60°; C9-C10-N11-H22 -177° | 0.027
5: C5-C6-C7-S8 -114°; C6-C7-S8-C9 62°; C7-S8-C9-C10 -91°; S8-C9-C10-N11 -59°; C9-C10-N11-H22 -61° | 0.037